**Geometry and vibrations, calculated (gas phase, Å, at the energy minimum)**

CC(=O)N[C@H]1CCc2c(cnnc2C(N)=O)[C@@H]1CN, C12H17N5O2:

Harmonic vibrations (cm^-1): 31, 41, 48, 56, 62, 71, 105, 137, 157, 184, 203, 226, 235, 258, 300, 322, 344, 353, 364, 372, 384, 408, 468, 480, 506, 532, 559, 596, 615, 626, 654, 660, 665, 721, 758, 811, 834, 847, 873, 898, 935, 940, 971, 992, 1003, 1024, 1033, 1060, 1065, 1097, 1103, 1106, 1132, 1137, 1183, 1208, 1221, 1234, 1241, 1269, 1272, 1288, 1321, 1344, 1348, 1382, 1387, 1394, 1401, 1408, 1416, 1426, 1466, 1477, 1479, 1495, 1500, 1514, 1544, 1588, 1593, 1609, 1662, 1738, 1754, 2987, 3048, 3050, 3054, 3057, 3075, 3079, 3099, 3114, 3138, 3154, 3213, 3507, 3584, 3595, 3652, 3735
Zero-point energy: 781.6 kJ/mol
Entropy at 298.15 K (vibrations below 60 cm^-1 counted as 60): 581.5 J/(mol K)
Rotational constants (GHz): 0.532, 0.269, 0.228

36
CC(=O)N[C@H]1CCc2c(cnnc2C(N)=O)[C@@H]1CN C12H17N5O2
H -0.030 -2.136 0.315
C 0.627 -1.301 0.057
H 1.222 2.368 -0.992
C -0.172 3.612 1.164
C 1.058 0.355 -1.761
H -3.852 -1.959 -1.062
H 2.126 0.226 -1.583
C 2.069 -1.787 0.260
C 0.533 1.528 -0.938
H 2.339 -2.415 -0.598
N 2.195 -2.472 1.541
O -0.182 4.030 0.017
H 0.040 -1.363 2.706
N -0.275 4.404 2.249
C 0.033 -0.358 2.310
C -3.314 -1.704 -1.973
C 0.307 -0.136 0.956
H -0.391 1.928 -1.363
H 2.749 -0.935 0.268
C 0.275 1.178 0.506
H -3.535 -0.673 -2.240
C -1.844 -1.952 -1.744
N -1.059 -0.846 -1.679
H 3.167 -2.621 1.773
N -0.262 1.853 2.764
H -0.374 3.973 3.152
H -1.486 0.060 -1.746
O -1.385 -3.076 -1.615
C 0.365 -0.950 -1.409
C -0.038 2.142 1.485
H 0.939 0.570 -2.823
H 0.746 -1.765 -2.026
H 1.761 -3.385 1.491
H -0.462 5.378 2.105
N -0.233 0.596 3.192
H -3.659 -2.368 -2.761

COC/C=C/[C@H]1C[C@H]1C(C)=O, C9H14O2:

Harmonic vibrations (cm^-1): 24, 45, 71, 100, 116, 130, 151, 217, 230, 244, 341, 362, 402, 412, 454, 554, 599, 629, 761, 814, 842, 870, 918, 948, 958, 987, 1008, 1023, 1051, 1082, 1087, 1116, 1130, 1151, 1184, 1194, 1200, 1220, 1239, 1282, 1316, 1331, 1385, 1387, 1420, 1433, 1473, 1476, 1484, 1488, 1495, 1500, 1518, 1718, 1758, 2996, 3000, 3041, 3059, 3091, 3110, 3140, 3143, 3147, 3162, 3165, 3171, 3181, 3247
Zero-point energy: 562.1 kJ/mol
Entropy at 298.15 K (vibrations below 60 cm^-1 counted as 60): 466.2 J/(mol K)
Rotational constants (GHz): 1.658, 0.584, 0.485

25
COC/C=C/[C@H]1C[C@H]1C(C)=O C9H14O2
C -0.840 1.852 -0.958
H -2.198 1.944 0.749
C 0.759 -2.915 -1.185
H 2.521 -2.555 1.512
C -1.152 1.850 0.496
H -0.508 2.939 2.316
O 0.288 2.020 -1.377
C -0.351 0.914 1.417
H 0.769 2.761 1.008
H 0.396 -3.834 -1.636
C 0.686 0.023 0.871
H 2.562 -1.575 0.035
H 1.342 0.441 0.116
H -2.504 0.678 -1.603
C 1.910 -2.142 0.710
H -1.662 1.557 -2.908
H -0.945 0.487 2.215
C -0.140 2.393 1.462
H 1.479 -2.440 -1.859
H -2.734 2.411 -1.771
O 1.370 -3.268 0.037
H 0.187 -1.675 2.006
H -0.079 -2.229 -1.036
C 0.850 -1.242 1.263
C -2.005 1.607 -1.880

COC/C=C\[C@H]1C[C@H]1C(C)=O, C9H14O2:

Harmonic vibrations (cm^-1): 21, 28, 54, 102, 118, 131, 180, 216, 225, 270, 350, 362, 383, 429, 522, 586, 612, 630, 758, 777, 826, 861, 909, 945, 957, 988, 1013, 1017, 1042, 1055, 1082, 1116, 1129, 1144, 1184, 1189, 1200, 1222, 1229, 1286, 1318, 1347, 1386, 1391, 1429, 1462, 1473, 1477, 1484, 1489, 1496, 1503, 1518, 1707, 1759, 2993, 3016, 3042, 3059, 3089, 3111, 3142, 3146, 3158, 3166, 3176, 3181, 3194, 3246
Zero-point energy: 562.9 kJ/mol
Entropy at 298.15 K (vibrations below 60 cm^-1 counted as 60): 464.0 J/(mol K)
Rotational constants (GHz): 2.438, 0.476, 0.450

25
COC/C=C\[C@H]1C[C@H]1C(C)=O C9H14O2
C 0.508 0.060 -0.736
C 1.885 -2.379 2.312
C 1.116 -2.303 1.020
H -0.675 2.252 0.344
H 1.100 -0.692 -1.241
H 1.527 1.584 -1.720
H -2.429 2.494 -1.205
C -1.676 2.714 -1.970
C 0.756 1.349 -0.995
H -1.149 0.282 0.663
H -2.210 -1.895 0.143
C -0.520 -0.455 0.188
H -0.771 -2.352 -0.901
C 0.066 2.542 -0.408
H -2.096 3.405 -2.695
O 1.571 -2.723 -0.024
H 2.016 -1.375 2.718
H -0.650 -1.589 2.089
C -1.158 -1.785 -0.068
H -1.406 1.782 -2.472
H 2.852 -2.841 2.141
C -0.224 -1.659 1.098
H 1.321 -2.954 3.046
H 0.795 3.192 0.075
O -0.551 3.346 -1.400

COC/C=C\[C@H]1C[C@@H]1C(C)=O, C9H14O2:

Harmonic vibrations (cm^-1): 15, 33, 56, 99, 118, 136, 166, 216, 248, 267, 315, 369, 380, 426, 560, 570, 600, 608, 760, 800, 855, 870, 939, 948, 958, 979, 1001, 1003, 1051, 1053, 1082, 1114, 1124, 1144, 1184, 1191, 1205, 1220, 1233, 1282, 1318, 1328, 1381, 1391, 1423, 1462, 1472, 1476, 1484, 1489, 1497, 1508, 1518, 1707, 1759, 2994, 3026, 3041, 3053, 3101, 3110, 3132, 3139, 3146, 3166, 3171, 3181, 3197, 3247
Zero-point energy: 562.8 kJ/mol
Entropy at 298.15 K (vibrations below 60 cm^-1 counted as 60): 464.2 J/(mol K)
Rotational constants (GHz): 1.594, 0.640, 0.524

25
COC/C=C\[C@H]1C[C@@H]1C(C)=O C9H14O2
H 2.959 0.030 -0.798
O -1.584 2.820 -0.198
C -0.188 2.642 -0.299
H 3.503 -1.633 -0.664
H -0.029 -2.733 1.545
H 0.253 2.439 0.682
H -1.668 -1.269 -1.512
C -2.232 1.659 0.300
H -0.511 -0.359 1.235
C -2.271 0.561 -0.719
C -0.270 -2.413 0.543
H -2.919 0.737 -1.570
H -3.245 1.975 0.545
C -1.556 -0.568 -0.690
H -0.774 -3.130 -0.088
O 1.875 -1.030 1.894
H 3.962 -0.456 0.594
H 0.890 -1.619 -1.186
H -1.746 1.332 1.224
C -0.596 -0.971 0.350
C 0.751 -1.526 -0.118
C 1.930 -1.108 0.684
H 0.065 1.819 -0.974
C 3.177 -0.767 -0.087
H 0.223 3.567 -0.693

O=C(O)C1=CCC[C@H]1Cc1ccccc1, C13H14O2:

Harmonic vibrations (cm^-1): 31, 53, 69, 74, 132, 156, 195, 247, 258, 340, 368, 416, 428, 463, 502, 525, 584, 610, 629, 683, 711, 718, 748, 774, 784, 826, 861, 868, 880, 912, 932, 942, 973, 988, 1004, 1011, 1019, 1050, 1054, 1074, 1090, 1109, 1168, 1173, 1193, 1200, 1209, 1235, 1248, 1280, 1285, 1324, 1330, 1341, 1358, 1367, 1385, 1426, 1480, 1487, 1496, 1501, 1532, 1630, 1653, 1671, 1783, 3032, 3044, 3056, 3069, 3086, 3098, 3114, 3168, 3172, 3185, 3194, 3206, 3215, 3778
Zero-point energy: 635.5 kJ/mol
Entropy at 298.15 K (vibrations below 60 cm^-1 counted as 60): 474.3 J/(mol K)
Rotational constants (GHz): 1.004, 0.454, 0.409

29
O=C(O)C1=CCC[C@H]1Cc1ccccc1 C13H14O2
H 2.432 -1.466 0.346
C -0.690 3.059 -0.683
C -2.096 1.744 0.754
O 0.788 -2.504 2.452
C -0.486 -1.842 -0.844
H 1.836 0.315 -1.728
C -1.001 0.965 1.110
H 1.379 2.500 -0.734
H 2.359 0.890 0.770
C 0.263 1.212 0.568
C 0.402 2.277 -0.323
H 2.157 -1.398 -1.967
O -1.049 -3.319 1.459
C -1.945 2.790 -0.150
C 0.322 -1.849 0.224
C 0.045 -0.950 -1.926
H -0.559 3.881 -1.374
H -1.125 0.161 1.824
H -0.012 -1.411 -2.913
C 1.519 -0.949 0.047
C 0.074 -2.567 1.479
H -3.065 1.537 1.187
C 1.494 -0.687 -1.474
H -1.097 -3.737 2.327
H -2.796 3.397 -0.427
C 1.432 0.330 0.908
H 1.384 0.031 1.956
H -1.422 -2.377 -0.903
H -0.546 -0.031 -1.963

C#Cc1ccc2cc(Cl)oc2c1, C10H5ClO:

Harmonic vibrations (cm^-1): 76, 118, 143, 223, 254, 306, 360, 414, 446, 461, 485, 545, 617, 624, 640, 646, 664, 746, 755, 802, 834, 840, 889, 939, 970, 970, 1112, 1131, 1155, 1209, 1271, 1284, 1317, 1370, 1456, 1518, 1586, 1622, 1668, 2165, 3197, 3212, 3223, 3277, 3462
Zero-point energy: 305.1 kJ/mol
Entropy at 298.15 K (vibrations below 60 cm^-1 counted as 60): 401.9 J/(mol K)
Rotational constants (GHz): 2.877, 0.408, 0.357

17
C#Cc1ccc2cc(Cl)oc2c1 C10H5ClO
H -1.894 1.276 -0.416
C 1.327 -0.720 0.613
H 1.181 0.370 2.449
H -1.836 3.327 3.535
Cl -0.266 -2.046 -4.225
H 2.213 -1.265 0.905
C -1.009 0.730 -0.128
C 0.036 -1.451 -2.671
C -0.408 0.918 1.118
C -1.429 2.638 2.837
C 1.012 -1.747 -1.783
O -0.845 -0.516 -2.221
C -0.409 -0.189 -0.965
C -0.967 1.853 2.045
C 0.749 0.194 1.475
C 0.737 -0.919 -0.638
H 1.808 -2.453 -1.931